# Computed geometry and vibrations (isolated molecules, Å, at the energy minimum)

## O=[N+]([O-])c1cccc(/N=N/c2cccnn2)c1CCO, C12H11N5O3

Harmonic vibrations (cm^-1): 38, 48, 60, 66, 85, 119, 126, 160, 172, 193, 218, 240, 268, 307, 327, 359, 387, 427, 438, 500, 508, 526, 576, 585, 608, 616, 632, 641, 718, 747, 758, 764, 786, 821, 832, 839, 867, 913, 944, 956, 961, 983, 1001, 1012, 1038, 1057, 1065, 1099, 1107, 1111, 1171, 1173, 1181, 1202, 1211, 1226, 1254, 1279, 1287, 1339, 1368, 1394, 1401, 1414, 1430, 1464, 1480, 1488, 1496, 1521, 1545, 1586, 1601, 1621, 1627, 1656, 3020, 3076, 3119, 3133, 3200, 3203, 3211, 3218, 3222, 3227, 3701
Zero-point energy: 144.9 kcal/mol
Entropy at 298.15 K (vibrations below 60 cm^-1 counted as 60): 549.4 J/(mol K)
Rotational constants (GHz): 0.854, 0.182, 0.156

31
O=[N+]([O-])c1cccc(/N=N/c2cccnn2)c1CCO C12H11N5O3
H 1.10 1.25 1.23
H -2.11 -3.93 -0.73
N -1.61 0.74 0.24
C 2.49 -0.07 0.81
N 2.42 -3.43 -0.93
C 1.08 -2.83 -0.79
C 0.02 -3.72 -0.85
C -2.79 4.18 0.64
C -2.83 2.83 0.40
N -0.55 0.38 -0.32
H -2.48 -1.49 -0.37
C -1.28 -3.25 -0.69
H 2.87 -0.95 1.33
H 0.22 -4.77 -1.02
H -3.74 2.29 0.17
N -0.42 4.03 1.03
O 2.54 -4.35 -1.72
H 1.71 0.44 -1.12
H 2.92 -0.85 -1.13
C 2.05 -0.46 -0.61
H 3.31 0.65 0.73
H -1.43 5.79 1.14
H -3.67 4.80 0.60
C -1.61 2.15 0.46
C -1.49 -1.89 -0.50
N -0.46 2.72 0.79
O 3.32 -2.98 -0.24
O 1.44 0.43 1.61
C -1.54 4.74 0.94
C -0.40 -1.02 -0.47
C 0.93 -1.46 -0.62

## CN(C(=O)N(C)c1cncc2c1OCS2)c1cc(O)[nH]c1Cl, C13H13ClN4O3S

Harmonic vibrations (cm^-1): 30, 45, 51, 55, 71, 79, 115, 118, 141, 145, 155, 172, 180, 184, 191, 229, 258, 277, 286, 308, 327, 343, 360, 395, 417, 430, 462, 480, 510, 512, 557, 570, 581, 613, 637, 657, 680, 712, 744, 747, 766, 778, 795, 846, 888, 902, 952, 966, 977, 1033, 1034, 1054, 1092, 1131, 1148, 1152, 1157, 1167, 1170, 1225, 1233, 1241, 1244, 1263, 1272, 1291, 1352, 1361, 1377, 1392, 1443, 1444, 1455, 1468, 1488, 1494, 1496, 1511, 1514, 1519, 1538, 1602, 1604, 1642, 1649, 1736, 3034, 3036, 3065, 3117, 3119, 3162, 3163, 3166, 3173, 3185, 3256, 3681, 3863
Zero-point energy: 162.5 kcal/mol
Entropy at 298.15 K (vibrations below 60 cm^-1 counted as 60): 629.9 J/(mol K)
Rotational constants (GHz): 0.326, 0.251, 0.216

35
CN(C(=O)N(C)c1cncc2c1OCS2)c1cc(O)[nH]c1Cl C13H13ClN4O3S
H 1.02 -2.36 2.55
H -3.11 1.57 0.36
O -2.10 0.17 1.48
C 0.34 1.24 -1.67
N 1.61 1.67 -1.98
C 1.71 -0.55 -1.76
C -0.82 0.58 1.57
C -0.70 -1.87 -0.22
H 0.86 3.38 2.47
N 1.74 1.60 1.90
H -2.58 -1.63 -1.94
S -2.16 2.67 2.31
H 4.20 -0.03 -2.30
H 0.29 -3.55 1.46
N -0.75 -0.92 -1.23
H 2.41 -0.25 1.27
N 0.13 -1.57 0.85
O -1.33 -2.91 -0.28
C 0.17 -2.57 1.91
C 0.36 -0.12 -1.53
H -0.74 -2.57 2.50
C -1.66 -1.23 -2.34
H -1.85 -0.31 -2.88
C 2.43 0.58 -2.02
O 3.74 0.81 -2.30
C -2.97 1.30 1.41
Cl -0.94 2.35 -1.53
H 2.07 -1.56 -1.72
H 1.91 2.62 -2.10
C 0.27 -0.22 1.29
H -1.22 -1.96 -3.02
C 0.67 2.37 2.14
C 1.53 0.35 1.48
H -3.91 1.04 1.88
C -0.62 1.90 1.99

## CC(C)C[C@@](N)(C#N)P(C)C, C8H17N2P

Harmonic vibrations (cm^-1): 55, 62, 96, 130, 146, 179, 199, 210, 220, 234, 238, 259, 285, 289, 303, 323, 359, 396, 418, 430, 503, 595, 685, 721, 727, 789, 834, 854, 867, 881, 911, 926, 936, 974, 980, 995, 1031, 1138, 1174, 1195, 1205, 1270, 1311, 1320, 1334, 1344, 1384, 1394, 1410, 1430, 1469, 1471, 1475, 1481, 1485, 1493, 1502, 1513, 1517, 1663, 2252, 3024, 3027, 3027, 3030, 3031, 3034, 3079, 3102, 3108, 3114, 3116, 3118, 3120, 3123, 3130, 3501, 3584
Zero-point energy: 152.3 kcal/mol
Entropy at 298.15 K (vibrations below 60 cm^-1 counted as 60): 492.6 J/(mol K)
Rotational constants (GHz): 1.485, 0.611, 0.564

28
CC(C)C[C@@](N)(C#N)P(C)C C8H17N2P
H 2.19 -0.70 -0.01
H 0.78 -1.95 3.06
H -0.91 0.54 3.39
P -0.18 1.28 -1.89
C -0.02 0.57 0.78
C -2.00 1.03 -1.86
C -0.30 -1.26 -0.87
C 0.17 0.66 3.25
H 0.24 1.63 0.78
H -0.25 0.90 -4.26
H 0.38 1.73 3.19
N -0.84 -2.25 -1.16
H 1.27 0.34 -3.61
C 0.64 -0.08 2.00
H 1.72 0.07 1.92
H 0.77 -2.15 1.31
C 0.20 0.36 -3.43
H 2.08 -0.45 -1.61
H -2.28 -0.02 -1.98
H -0.72 -1.75 2.15
H 0.66 0.26 4.14
H -0.19 -0.66 -3.42
H -2.42 1.41 -0.93
H -2.43 1.61 -2.68
N 1.82 -0.07 -0.71
C 0.37 0.02 -0.60
C 0.35 -1.57 2.13
H -1.11 0.50 0.89

## CCC(=O)c1cccc(CO)c1, C10H12O2

Harmonic vibrations (cm^-1): 24, 36, 87, 129, 146, 163, 222, 254, 300, 313, 318, 398, 417, 473, 507, 569, 645, 656, 709, 743, 796, 832, 859, 937, 948, 978, 999, 1003, 1017, 1039, 1070, 1094, 1113, 1118, 1188, 1192, 1204, 1279, 1290, 1317, 1347, 1369, 1387, 1421, 1423, 1468, 1479, 1501, 1508, 1515, 1523, 1635, 1654, 1744, 3034, 3034, 3057, 3071, 3102, 3134, 3140, 3182, 3190, 3196, 3209, 3833
Zero-point energy: 125.1 kcal/mol
Entropy at 298.15 K (vibrations below 60 cm^-1 counted as 60): 450.9 J/(mol K)
Rotational constants (GHz): 2.146, 0.470, 0.398

24
CCC(=O)c1cccc(CO)c1 C10H12O2
C 1.28 -1.12 1.37
H 1.93 -0.07 -0.39
H 0.31 -2.04 3.05
H -0.94 3.31 -2.79
H -2.61 2.85 -3.12
O 2.62 -3.12 1.65
C -1.25 -0.09 0.76
C -1.62 2.47 -2.90
C -1.08 -0.89 1.88
C 1.10 -0.31 0.26
H -2.01 2.20 -0.78
C -0.29 1.06 -1.28
C -0.16 0.21 -0.06
H -1.27 1.88 -3.75
H 2.34 -3.38 0.77
O 0.69 1.29 -1.98
H -2.23 0.31 0.53
H -2.34 0.78 -1.74
C 2.62 -1.70 1.70
C -1.64 1.62 -1.64
H 2.90 -1.45 2.73
C 0.17 -1.41 2.18
H 3.38 -1.28 1.04
H -1.92 -1.12 2.52

## COc1cccc(C(=O)OCBr)c1, C9H9BrO3

Harmonic vibrations (cm^-1): 25, 39, 70, 99, 133, 156, 218, 231, 283, 293, 357, 398, 442, 458, 491, 552, 579, 650, 674, 693, 767, 777, 821, 881, 900, 928, 974, 998, 1012, 1052, 1081, 1105, 1126, 1180, 1183, 1212, 1255, 1289, 1306, 1317, 1344, 1367, 1466, 1477, 1494, 1507, 1517, 1529, 1640, 1652, 1794, 3026, 3097, 3132, 3162, 3194, 3210, 3221, 3230, 3231
Zero-point energy: 104.8 kcal/mol
Entropy at 298.15 K (vibrations below 60 cm^-1 counted as 60): 470.8 J/(mol K)
Rotational constants (GHz): 1.432, 0.228, 0.209

22
COc1cccc(C(=O)OCBr)c1 C9H9BrO3
O 2.27 1.38 -0.95
H 4.06 2.23 -1.30
H 0.16 2.50 -0.79
C -0.38 1.67 -0.38
C -1.92 -2.73 1.45
C 1.68 0.24 -0.49
C -1.74 1.79 -0.06
C -1.79 -0.51 0.68
O 2.28 -0.79 -0.35
C 0.25 0.45 -0.17
C -2.43 0.72 0.46
Br 3.76 0.62 -3.17
H -3.48 0.79 0.71
H 4.13 0.52 -0.72
O -2.56 -1.49 1.19
H -1.10 -2.61 2.16
H -2.25 2.73 -0.23
H 0.10 -1.57 0.50
C 3.61 1.24 -1.33
C -0.44 -0.64 0.36
H -2.68 -3.38 1.88
H -1.54 -3.18 0.53

## CC(=O)O[C@@H]1CC[C@H](CF)C1=O, C8H11FO3

Harmonic vibrations (cm^-1): 45, 63, 86, 95, 121, 151, 177, 223, 279, 303, 348, 394, 455, 507, 587, 610, 617, 641, 740, 819, 825, 895, 904, 970, 983, 1013, 1029, 1053, 1074, 1088, 1113, 1150, 1186, 1196, 1214, 1263, 1276, 1282, 1318, 1337, 1351, 1358, 1390, 1415, 1422, 1480, 1488, 1501, 1510, 1525, 1792, 1813, 3058, 3063, 3069, 3080, 3085, 3088, 3123, 3139, 3145, 3145, 3185
Zero-point energy: 116.7 kcal/mol
Entropy at 298.15 K (vibrations below 60 cm^-1 counted as 60): 454.0 J/(mol K)
Rotational constants (GHz): 1.638, 0.625, 0.589

23
CC(=O)O[C@@H]1CC[C@H](CF)C1=O C8H11FO3
C -0.08 -1.33 1.60
F 0.47 3.57 -0.68
C -0.18 -2.36 2.67
C -1.18 0.27 -0.51
H 0.57 -3.14 2.51
C -0.29 -0.96 -0.71
H 1.53 1.55 -1.99
O 0.19 -0.17 1.76
C 1.07 -0.41 -1.11
H -0.93 2.75 0.52
H -1.16 -2.84 2.63
O -0.32 -1.87 0.38
H 0.69 2.02 0.58
C -0.07 2.44 -0.08
H -0.04 -1.89 3.64
H -0.72 -1.52 -1.54
H 1.65 -1.12 -1.69
O -2.25 0.27 0.04
C -0.49 1.46 -1.16
H 0.40 0.58 -2.92
C 0.70 0.85 -1.91
H 1.64 -0.14 -0.22
H -1.20 1.98 -1.81